Geometry of CC[C@H]1C=C(C(N)=O)C1, C7H11NO (calculated, gas phase, Å, at the energy minimum)

Rotational constants (GHz): 4.459, 0.793, 0.711

20
CC[C@H]1C=C(C(N)=O)C1 C7H11NO
C -2.7735 0.4605 0.8848
C -1.6591 1.0998 0.0686
C -0.8076 0.0647 -0.6428
C 0.4419 0.5592 -1.3409
C 1.2711 -0.1549 -0.5658
C 2.7436 -0.2804 -0.5633
N 3.2294 -1.1377 0.3762
O 3.4597 0.3277 -1.3370
C 0.1600 -0.7693 0.2656
H -3.4406 -0.1158 0.2433
H -2.3668 -0.2183 1.6351
H -3.3702 1.2105 1.4012
H -1.0136 1.7010 0.7142
H -2.0841 1.7822 -0.6709
H -1.4350 -0.5704 -1.2734
H 0.6110 1.2400 -2.1627
H 2.6217 -1.6104 1.0163
H 4.2218 -1.2637 0.4458
H 0.1402 -0.4731 1.3158
H 0.0500 -1.8516 0.1898